Distorted molecules: calculated positions (Å) and forces (kcal/mol/Å, ±0.2); atoms in the order of the SMILES, hydrogens last

CN(C)CC(=O)OP(=O)(O)O

Energy above the relaxed shape: 82.6 kcal/mol

atom x y z Fx Fy Fz
C1 -0.827 1.486 -1.281 195.0 -98.4 -66.9
N2 -0.801 0.167 -0.585 42.5 38.5 26.4
C3 -2.086 -0.558 -0.788 93.3 56.1 -83.6
C4 -0.609 0.361 0.887 -16.2 128.3 16.5
C5 0.735 0.992 1.491 23.9 51.5 -61.5
O6 0.959 2.138 1.916 -39.5 -78.8 -9.8
O7 1.830 0.314 1.044 23.6 -46.6 1.7
P8 1.918 -1.322 0.582 -224.7 24.8 -28.7
O9 1.007 -2.148 1.498 72.9 41.5 -41.8
O10 3.363 -1.559 0.397 99.6 -52.8 75.8
O11 1.360 -1.301 -0.984 23.3 16.0 69.6
H12 -1.557 2.028 -1.013 -132.6 92.9 42.1
H13 -0.812 1.217 -2.431 -1.4 23.0 52.2
H14 0.198 2.075 -0.968 -57.3 -33.9 -24.6
H15 -1.934 -1.413 -0.288 -13.9 -75.4 33.9
H16 -2.714 0.160 -0.498 -85.4 38.8 36.5
H17 -2.082 -0.565 -1.889 -14.7 -23.2 8.9
H18 -1.325 1.169 1.350 10.5 -39.5 -23.7
H19 -0.724 -0.546 1.300 -13.5 -70.8 41.3
H20 3.575 -1.995 1.328 7.8 23.6 -60.9
H21 0.532 -0.671 -0.949 6.9 -15.7 -3.4

CC#CC[C@H](OC(C)=O)C(C)=O

Energy above the relaxed shape: 22.9 kcal/mol

atom x y z Fx Fy Fz
C1 0.720 -1.496 -4.099 -50.6 -58.3 -27.9
C2 0.054 -0.860 -2.966 0.6 -7.5 -8.3
C3 -0.499 -0.326 -2.037 -1.7 1.4 2.6
C4 -1.154 0.313 -0.897 1.1 0.6 -0.3
C5 -0.437 0.028 0.418 0.2 0.1 0.4
O6 -1.244 0.644 1.424 -0.1 0.0 -0.5
C7 -0.777 0.491 2.678 0.1 -0.1 0.2
C8 -1.627 1.223 3.667 -0.4 -0.5 -0.3
O9 0.210 -0.153 2.930 0.1 0.0 0.0
C10 0.968 0.646 0.413 -0.2 -0.8 0.1
C11 2.111 -0.296 0.193 -0.5 -0.5 0.1
O12 1.094 1.838 0.561 0.2 0.7 0.0
H13 1.664 -1.942 -3.790 -4.2 -5.3 -2.3
H14 -0.091 -2.516 -4.647 59.8 74.3 39.5
H15 0.928 -0.767 -4.879 -4.5 -4.6 -3.1
H16 -1.183 1.395 -1.033 -0.1 -0.2 0.0
H17 -2.180 -0.039 -0.809 -0.7 -0.3 -0.2
H18 -0.373 -1.043 0.609 0.0 0.0 -0.1
H19 -1.549 2.291 3.472 0.0 0.6 -0.1
H20 -2.670 0.938 3.548 0.2 0.1 0.0
H21 -1.284 1.004 4.671 0.1 -0.1 0.4
H22 1.921 -0.906 -0.690 0.2 0.0 0.1
H23 3.035 0.262 0.079 0.5 0.3 0.0
H24 2.175 -0.960 1.055 0.0 0.3 -0.2

CCCC(=O)C[C@H](O)c1cccs1

Energy above the relaxed shape: 140.6 kcal/mol

atom x y z Fx Fy Fz
C1 -0.242 -3.472 1.537 -145.2 35.3 -19.5
C2 0.494 -2.473 0.818 176.2 10.4 -11.4
C3 0.434 -0.969 1.335 5.3 -73.6 -189.3
C4 -0.771 -0.420 0.568 -78.5 -9.8 21.5
O5 -1.557 -1.050 -0.273 92.4 68.8 81.3
C6 -1.106 0.996 1.202 144.5 -9.8 -153.2
C7 -1.355 1.878 -0.062 93.3 48.1 -10.7
O8 -2.387 1.524 -0.860 -24.3 114.6 17.4
C9 0.125 1.890 -0.996 -114.0 78.1 301.3
C10 0.282 1.705 -2.173 -84.0 -118.9 -300.9
C11 1.586 1.638 -2.648 19.6 26.6 -68.8
C12 2.357 2.199 -1.687 -42.3 -26.1 -20.6
S13 1.519 2.635 -0.319 1.3 -10.3 38.7
H14 -1.405 -3.222 1.182 50.6 -15.1 26.3
H15 -0.205 -4.465 1.173 19.7 -23.7 8.3
H16 -0.273 -3.220 2.590 7.4 -20.8 6.6
H17 1.703 -2.787 1.146 -60.6 20.1 -22.1
H18 0.616 -2.586 -0.322 -20.4 9.9 41.6
H19 0.471 -0.941 2.325 -12.6 14.2 96.5
H20 1.368 -0.505 0.905 -23.4 -0.5 11.5
H21 -0.222 1.422 1.740 -20.6 -14.3 -6.7
H22 -1.934 1.060 1.649 -146.0 -2.9 95.5
H23 -1.456 2.950 0.273 -4.1 -24.2 -11.8
H24 -2.313 0.656 -1.011 4.3 -125.8 -22.5
H25 -0.656 1.370 -2.878 53.2 16.6 41.5
H26 1.823 1.527 -3.787 -2.1 -0.3 59.2
H27 3.257 2.514 -1.899 110.3 33.5 -9.7

O=C(CCCO)C[C@H](O)Oc1ccccc1

Energy above the relaxed shape: 272.4 kcal/mol

atom x y z Fx Fy Fz
O1 0.638 -0.225 2.123 -195.2 40.0 350.8
C2 1.134 -0.299 1.175 200.8 -105.5 -332.6
C3 1.564 -1.747 0.648 150.3 98.8 63.9
C4 1.305 -2.708 1.652 112.7 -140.6 37.7
C5 2.574 -3.072 2.803 -303.6 145.9 169.8
O6 3.029 -1.652 3.464 -105.8 -66.8 -15.9
C7 1.560 0.817 0.343 16.5 -55.8 -120.4
C8 0.495 1.598 -0.168 -134.3 85.8 -21.1
O9 -0.249 2.331 1.103 27.6 -135.6 -30.3
O10 -0.443 0.584 -0.931 70.1 -8.1 60.4
C11 -1.567 1.017 -1.506 91.5 96.0 88.2
C12 -1.973 2.239 -1.343 -91.0 202.9 -19.2
C13 -3.100 2.730 -2.365 149.2 -53.9 140.7
C14 -3.600 1.798 -3.097 -66.9 -6.6 -50.4
C15 -3.219 0.468 -3.103 -81.9 89.9 -48.2
C16 -2.219 0.329 -2.361 112.7 -292.7 -2.5
H17 2.923 -1.724 0.302 -83.1 5.9 33.9
H18 1.308 -1.921 -0.268 -56.6 -25.0 -120.5
H19 0.364 -2.634 2.029 -56.3 3.6 37.8
H20 1.445 -3.769 1.242 -21.3 27.8 -1.7
H21 3.302 -3.259 2.368 270.0 -85.5 -170.6
H22 2.231 -3.847 3.597 13.2 36.2 -31.9
H23 2.013 -1.490 3.575 68.6 18.4 8.3
H24 2.119 0.459 -0.612 -25.9 -4.1 29.9
H25 2.335 1.306 0.717 63.9 62.6 57.4
H26 0.607 2.466 -0.939 6.8 -37.8 37.9
H27 -0.353 1.378 1.636 2.6 90.9 -29.4
H28 -1.684 3.164 -0.639 -2.5 -66.7 -33.0
H29 -3.333 3.663 -2.084 -35.1 74.3 -4.3
H30 -4.432 2.131 -3.597 -46.8 4.7 -42.3
H31 -3.773 -0.158 -3.678 -18.7 -51.3 -30.8
H32 -1.704 -0.795 -2.295 -31.5 52.2 -11.8

C[Si](C)(C)[C@H]1C(=O)OC[C@@H]1[N+](=O)[O-]

Energy above the relaxed shape: 3.7 kcal/mol

atom x y z Fx Fy Fz
C1 -0.275 -2.213 0.066 -0.3 0.3 -0.5
Si2 -0.969 -0.548 0.542 -1.6 -1.9 1.0
C3 -1.434 -0.501 2.338 0.3 0.3 -0.1
C4 -2.409 -0.100 -0.555 -40.6 -35.4 8.5
C5 0.379 0.780 0.276 -0.1 0.5 -0.1
C6 1.631 0.398 1.023 -0.5 0.1 -1.0
O7 1.811 0.368 2.203 0.2 -0.1 1.0
O8 2.594 0.010 0.137 0.5 0.0 0.0
C9 2.109 0.072 -1.200 -0.6 -0.4 0.1
C10 0.841 0.930 -1.153 0.0 -0.2 -0.3
N11 1.228 2.352 -1.493 0.2 0.1 -0.5
O12 1.498 3.118 -0.585 -0.1 0.0 0.1
O13 1.282 2.614 -2.685 0.1 -0.1 0.2
H14 0.645 -2.433 0.610 0.2 0.0 0.1
H15 -0.994 -2.998 0.303 0.1 0.0 0.0
H16 -0.065 -2.279 -1.003 0.0 -0.1 0.2
H17 -1.891 0.454 2.602 0.1 -0.1 -0.1
H18 -0.550 -0.630 2.962 0.0 0.0 0.2
H19 -2.145 -1.292 2.575 -0.2 -0.1 -0.2
H20 -2.779 0.901 -0.331 -2.1 -1.1 0.4
H21 -2.150 -0.135 -1.613 -1.8 -1.5 -0.4
H22 -3.315 -0.870 -0.384 45.9 39.2 -8.7
H23 -0.007 1.711 0.689 0.2 -0.2 0.0
H24 1.868 -0.934 -1.540 0.2 0.2 0.0
H25 2.881 0.496 -1.836 0.1 0.2 0.0
H26 0.134 0.659 -1.931 0.1 0.0 0.1

C=CCC[C@H](Cl)c1ccc(C#N)cc1

Energy above the relaxed shape: 135.1 kcal/mol

atom x y z Fx Fy Fz
C1 -0.034 -1.268 2.772 -17.2 -2.4 22.9
C2 -0.906 -0.250 2.624 -29.2 -65.2 -33.0
C3 -1.916 -0.121 1.560 238.9 28.6 -147.4
C4 -1.603 1.496 0.781 148.1 -99.0 188.2
C5 -0.087 1.741 0.556 10.0 -83.5 60.6
Cl6 0.103 3.270 0.013 12.5 113.9 -28.8
C7 0.498 0.860 -0.485 -12.8 -82.1 -29.8
C8 -0.143 0.678 -1.799 -52.4 158.9 168.4
C9 0.310 -0.113 -2.643 41.7 -146.9 -225.0
C10 1.361 -1.067 -2.473 4.1 18.9 29.3
C11 1.718 -1.981 -3.618 32.1 -10.7 32.1
N12 2.235 -2.794 -4.303 -30.6 38.6 23.2
C13 1.958 -1.012 -1.164 -63.6 23.1 -34.6
C14 1.444 -0.117 -0.141 -49.5 8.6 -181.9
H15 -0.025 -2.006 1.916 12.9 14.2 33.6
H16 0.348 -1.412 3.865 -0.8 -0.1 -60.0
H17 -1.197 0.349 3.368 -0.9 53.2 78.5
H18 -1.478 -0.686 0.619 -35.6 4.2 41.8
H19 -2.862 -0.029 1.545 -155.2 -3.6 26.0
H20 -1.913 2.024 1.604 -17.5 48.7 33.7
H21 -2.154 1.551 0.042 -114.4 15.8 -166.9
H22 0.632 1.599 1.529 -52.0 5.2 -45.3
H23 -0.967 1.386 -1.972 8.9 -12.0 -8.2
H24 -0.133 -0.197 -3.766 14.7 11.3 65.1
H25 2.635 -1.750 -0.957 43.3 -34.0 19.5
H26 1.807 -0.063 0.738 64.4 -3.5 138.0